Geometry, computed (gas phase, Å, at the energy minimum)

21
C4H10O5S2
O 1.9667 1.0067 1.5720
H 1.0589 -1.6585 -0.6072
H 0.7327 0.5165 4.0436
C 0.7556 -0.6213 -0.7293
H 0.1102 -0.6728 2.8645
O -0.3721 0.9058 -2.5244
O 1.3014 -0.7860 -3.2645
H -1.4610 1.1611 0.8477
C -1.0900 -1.5865 -2.5856
H -0.6718 -2.5863 -2.5130
S 0.2083 -0.4033 -2.4228
H -0.1775 1.6892 -0.2681
C 0.0583 0.3570 3.2058
S 0.6338 1.4139 1.9160
O -0.2879 -0.3555 0.1768
H 1.6194 0.0320 -0.5999
H -1.5186 -1.4227 -3.5713
C -0.4321 0.9976 0.5359
H -0.9551 0.6416 3.4737
O 0.3507 2.7738 2.2624
H -1.8299 -1.4022 -1.8121
SMILES: CS(=O)(=O)COCS(C)(=O)=O

28
C11H13NO3
H -1.0293 0.9717 -1.6372
O -1.0554 2.3743 0.7438
C -2.5008 -0.1056 0.4017
C 1.7475 2.6902 0.6832
C -1.3296 -0.7031 -0.3351
N 1.9588 -2.4019 -2.3445
C -0.6798 -0.0125 -1.3544
O -0.9519 0.6322 2.1737
H 2.8306 2.6339 0.7666
C 1.0984 1.5706 1.4735
C 0.8978 -1.8204 -1.6519
H 0.5983 -3.5047 -0.3506
H 0.9020 -0.0087 -2.8041
H 1.4768 2.6237 -0.3683
H 1.4062 0.5873 1.1105
O -2.9274 -0.1884 2.7686
C -0.8477 -1.9659 0.0127
H -1.3344 -2.5254 0.8024
H -3.3708 -0.7587 0.3758
H 1.3675 1.6028 2.5300
C 0.4184 -0.5596 -2.0076
C 0.2467 -2.5203 -0.6316
H 2.4618 -3.1050 -1.8304
H -2.7776 0.8495 -0.0403
C -2.2123 0.1256 1.8690
H 1.4221 3.6620 1.0474
C -0.3973 1.6038 1.3841
H 2.5814 -1.7476 -2.7870
SMILES: CCC(=O)OC(=O)Cc1ccc(N)cc1